# Bonds broken and formed (computed, isolated molecules, 298.15 K, bond dissociation enthalpies in kcal/mol, from a machine-learned potential, ±0.5 kcal/mol)

CC(=O)OC(N)C(=O)NCS + O -> CC(=O)OO + NCC(=O)NCS: ΔH 64.6 kcal/mol
  broken: O-C in CC(=O)OC(N)C(=O)NCS 78.3, O-H in O 118.6
  formed: O-O in CC(=O)OO 45.8, C-H in NCC(=O)NCS 86.5